Reaction enthalpies from bond strengths, computed (gas phase, 298.15 K, bond dissociation enthalpies in kJ/mol, machine-learned potential, ±3 kJ/mol)

CC(C)c1cccc(S(=O)(=O)NCCO)c1 + O -> CC(C)c1cccc(S(=O)(=O)O)c1 + NCCO: ΔH 15.6 kJ/mol
  broken: S-N in CC(C)c1cccc(S(=O)(=O)NCCO)c1 309.6, O-H in O 496.4
  formed: S-O in CC(C)c1cccc(S(=O)(=O)O)c1 370.7, N-H in NCCO 419.7